Effects of one substituent, computed (isolated molecules, 298.15 K, machine-learned potential, ±2 kJ/mol)

Addition of methanol to the carbonyl group with CO

{"substituent": "trifluoromethyl", "molecule": "O=C(COS(=O)(=O)O)CC(F)(F)F", "product": "COC(O)(COS(=O)(=O)O)CC(F)(F)F", "reaction_enthalpy_kj_per_mol": -37.5}
{"substituent": "carbamoyl", "molecule": "NC(=O)CC(=O)COS(=O)(=O)O", "product": "COC(O)(COS(=O)(=O)O)CC(N)=O", "reaction_enthalpy_kj_per_mol": -36.4}
{"substituent": "methyl", "molecule": "CCC(=O)COS(=O)(=O)O", "product": "CCC(O)(COS(=O)(=O)O)OC", "reaction_enthalpy_kj_per_mol": -42.4}
{"substituent": "H", "molecule": "CC(=O)COS(=O)(=O)O", "product": "COC(C)(O)COS(=O)(=O)O", "reaction_enthalpy_kj_per_mol": -46.6}
{"substituent": "amino", "molecule": "NCC(=O)COS(=O)(=O)O", "product": "COC(O)(CN)COS(=O)(=O)O", "reaction_enthalpy_kj_per_mol": -41.5}
{"substituent": "aminomethyl", "molecule": "NCCC(=O)COS(=O)(=O)O", "product": "COC(O)(CCN)COS(=O)(=O)O", "reaction_enthalpy_kj_per_mol": -48.3}

Bond dissociation enthalpy

{"substituent": "dimethylphosphino", "molecule": "CP(C)c1ccc(-c2cccs2)cc1", "product": "CP(C)c1[c]cc(-c2cccs2)cc1 + [H]", "bond_dissociation_enthalpy_kj_per_mol": 466.2}
{"substituent": "propargyl", "molecule": "C#CCc1ccc(-c2cccs2)cc1", "product": "C#CCc1[c]cc(-c2cccs2)cc1 + [H]", "bond_dissociation_enthalpy_kj_per_mol": 472.8}
{"substituent": "methyl", "molecule": "Cc1ccc(-c2cccs2)cc1", "product": "Cc1[c]cc(-c2cccs2)cc1 + [H]", "bond_dissociation_enthalpy_kj_per_mol": 471.3}
{"substituent": "trifluoromethoxy", "molecule": "FC(F)(F)Oc1ccc(-c2cccs2)cc1", "product": "FC(F)(F)Oc1[c]cc(-c2cccs2)cc1 + [H]", "bond_dissociation_enthalpy_kj_per_mol": 476.7}
{"substituent": "methylthio", "molecule": "CSc1ccc(-c2cccs2)cc1", "product": "CSc1[c]cc(-c2cccs2)cc1 + [H]", "bond_dissociation_enthalpy_kj_per_mol": 469.4}
{"substituent": "phenoxy", "molecule": "c1ccc(Oc2ccc(-c3cccs3)cc2)cc1", "product": "[c]1cc(-c2cccs2)ccc1Oc1ccccc1 + [H]", "bond_dissociation_enthalpy_kj_per_mol": 475.3}
{"substituent": "trifluoromethyl", "molecule": "FC(F)(F)c1ccc(-c2cccs2)cc1", "product": "FC(F)(F)c1[c]cc(-c2cccs2)cc1 + [H]", "bond_dissociation_enthalpy_kj_per_mol": 478.1}
{"substituent": "fluoro", "molecule": "Fc1ccc(-c2cccs2)cc1", "product": "Fc1[c]cc(-c2cccs2)cc1 + [H]", "bond_dissociation_enthalpy_kj_per_mol": 481.9}
{"substituent": "nitro", "molecule": "O=[N+]([O-])c1ccc(-c2cccs2)cc1", "product": "O=[N+]([O-])c1[c]cc(-c2cccs2)cc1 + [H]", "bond_dissociation_enthalpy_kj_per_mol": 483.6}
{"substituent": "H", "molecule": "c1ccc(-c2cccs2)cc1", "product": "[c]1cccc(-c2cccs2)c1 + [H]", "bond_dissociation_enthalpy_kj_per_mol": 469.9}

{"substituent": "fluoromethyl", "molecule": "CC(C)(C)C(O)CCF", "product": "CC(C)(C)[CH]O + [CH2]CF", "bond_dissociation_enthalpy_kj_per_mol": 365.2}
{"substituent": "cyclobutyl", "molecule": "CC(C)(C)C(O)CC1CCC1", "product": "CC(C)(C)[CH]O + [CH2]C1CCC1", "bond_dissociation_enthalpy_kj_per_mol": 355.1}
{"substituent": "H", "molecule": "CC(O)C(C)(C)C", "product": "[CH3] + CC(C)(C)[CH]O", "bond_dissociation_enthalpy_kj_per_mol": 360.1}
{"substituent": "trifluoromethoxy", "molecule": "CC(C)(C)C(O)COC(F)(F)F", "product": "CC(C)(C)[CH]O + [CH2]OC(F)(F)F", "bond_dissociation_enthalpy_kj_per_mol": 368.4}
{"substituent": "hydroxymethyl", "molecule": "CC(C)(C)C(O)CCO", "product": "CC(C)(C)[CH]O + [CH2]CO", "bond_dissociation_enthalpy_kj_per_mol": 367.5}
{"substituent": "acetyl", "molecule": "CC(=O)CC(O)C(C)(C)C", "product": "[CH2]C(C)=O + CC(C)(C)[CH]O", "bond_dissociation_enthalpy_kj_per_mol": 347.4}
{"substituent": "methoxymethyl", "molecule": "COCCC(O)C(C)(C)C", "product": "[CH2]COC + CC(C)(C)[CH]O", "bond_dissociation_enthalpy_kj_per_mol": 371.2}